# Computed conformers (isolated molecules, atoms numbered as in the SMILES, hydrogens last, machine-learned potential, ±0.004 eV)

## CN(C)[C@@]1([N+](=O)[O-])CC[C@H](CN[C@@H]2CCCOC2)[C@@H](O)C1

conformer,shape,relative energy (eV)
1,C1-N2-C4-N5 72°; N2-C4-N5-O6 91°; C9-C10-C11-N12 175°; C10-C11-N12-C13 177°; C11-N12-C13-C14 -72°; N2 on C4 equatorial; N5 on C4 axial; C11 on C10 equatorial; O20 on C19 equatorial; N12 on C13 equatorial; hydrogen bond O20-H···N12 1.93 Å,0.000
2,C1-N2-C4-N5 71°; N2-C4-N5-O6 -82°; C9-C10-C11-N12 175°; C10-C11-N12-C13 168°; C11-N12-C13-C14 -174°; N2 on C4 equatorial; N5 on C4 axial; C11 on C10 equatorial; O20 on C19 equatorial; N12 on C13 equatorial; hydrogen bond O20-H···N12 1.91 Å,0.006
3,C1-N2-C4-N5 -158°; N2-C4-N5-O6 77°; C9-C10-C11-N12 173°; C10-C11-N12-C13 177°; C11-N12-C13-C14 -75°; N2 on C4 equatorial; N5 on C4 axial; C11 on C10 equatorial; O20 on C19 equatorial; N12 on C13 equatorial; hydrogen bond O20-H···N12 1.94 Å,0.180
4,C1-N2-C4-N5 67°; N2-C4-N5-O6 -87°; C9-C10-C11-N12 60°; C10-C11-N12-C13 163°; C11-N12-C13-C14 -176°; N2 on C4 equatorial; N5 on C4 axial; C11 on C10 equatorial; O20 on C19 equatorial; N12 on C13 equatorial,0.180

## CN(C)[C@@]1([N+](=O)[O-])CC[C@H](CN[C@@H]2CCCOC2)[C@H](O)C1

conformer,shape,relative energy (eV)
1,C1-N2-C4-N5 62°; N2-C4-N5-O6 -88°; C9-C10-C11-N12 65°; C10-C11-N12-C13 -168°; C11-N12-C13-C14 72°; N2 on C4 equatorial; N5 on C4 axial; C11 on C10 equatorial; O20 on C19 axial; N12 on C13 equatorial; hydrogen bond O20-H···O6 2.12 Å,0.000
2,C1-N2-C4-N5 64°; N2-C4-N5-O6 85°; C9-C10-C11-N12 -170°; C10-C11-N12-C13 -57°; C11-N12-C13-C14 -75°; N2 on C4 equatorial; N5 on C4 axial; C11 on C10 equatorial; O20 on C19 axial; N12 on C13 axial; hydrogen bond O20-H···O7 2.15 Å,0.000
3,C1-N2-C4-N5 -53°; N2-C4-N5-O6 -57°; C9-C10-C11-N12 -174°; C10-C11-N12-C13 -55°; C11-N12-C13-C14 -64°; N2 on C4 equatorial; N5 on C4 axial; C11 on C10 equatorial; O20 on C19 axial; N12 on C13 equatorial,0.037
4,C1-N2-C4-N5 -68°; N2-C4-N5-O6 -64°; C9-C10-C11-N12 -62°; C10-C11-N12-C13 -167°; C11-N12-C13-C14 71°; N2 on C4 equatorial; N5 on C4 axial; C11 on C10 equatorial; O20 on C19 axial; N12 on C13 equatorial; hydrogen bond O20-H···N12 1.90 Å,0.117
5,C1-N2-C4-N5 -51°; N2-C4-N5-O6 -73°; C9-C10-C11-N12 -72°; C10-C11-N12-C13 87°; C11-N12-C13-C14 -161°; hydrogen bond O20-H···N12 1.81 Å,0.134

## COC/N=C/S

conformer,shape,relative energy (eV)
1,C1-O2-C3-N4 82°; O2-C3-N4-C5 10°; N4-C5-S6-H13 -1°,0.000
2,C1-O2-C3-N4 -177°; O2-C3-N4-C5 1°; N4-C5-S6-H13 0°,0.003
3,C1-O2-C3-N4 83°; O2-C3-N4-C5 10°; N4-C5-S6-H13 180°,0.033
4,C1-O2-C3-N4 -178°; O2-C3-N4-C5 0°; N4-C5-S6-H13 180°,0.035
5,C1-O2-C3-N4 -69°; O2-C3-N4-C5 -123°; N4-C5-S6-H13 0°,0.043

## COC/N=C\S

conformer,shape,relative energy (eV)
1,C1-O2-C3-N4 67°; O2-C3-N4-C5 175°; N4-C5-S6-H13 -179°,0.000
2,C1-O2-C3-N4 75°; O2-C3-N4-C5 29°; N4-C5-S6-H13 174°,0.012
3,C1-O2-C3-N4 65°; O2-C3-N4-C5 57°; N4-C5-S6-H13 -14°,0.020
4,C1-O2-C3-N4 -66°; O2-C3-N4-C5 -176°; N4-C5-S6-H13 -1°,0.033
5,C1-O2-C3-N4 -180°; O2-C3-N4-C5 -180°; N4-C5-S6-H13 -180°,0.087

## CO[P@@](=O)(O)OCc1ccc([N+](=O)[O-])cc1

conformer,shape,relative energy (eV)
1,C1-O2-P3-O4 55°; O2-P3-O5-H20 -106°; O2-P3-O6-C7 158°; P3-O6-C7-C8 -104°; O6-C7-C8-C9 79°,0.000
2,C1-O2-P3-O4 -46°; O2-P3-O5-H20 -156°; O2-P3-O6-C7 95°; P3-O6-C7-C8 -69°; O6-C7-C8-C9 102°,0.005
3,C1-O2-P3-O4 -59°; O2-P3-O5-H20 -149°; O2-P3-O6-C7 154°; P3-O6-C7-C8 72°; O6-C7-C8-C9 76°,0.026
4,C1-O2-P3-O4 175°; O2-P3-O5-H20 -166°; O2-P3-O6-C7 93°; P3-O6-C7-C8 -74°; O6-C7-C8-C9 -83°,0.027
5,C1-O2-P3-O4 -179°; O2-P3-O5-H20 -111°; O2-P3-O6-C7 157°; P3-O6-C7-C8 69°; O6-C7-C8-C9 -103°,0.051

## C=CCCSSCB(O)O

conformer,shape,relative energy (eV)
1,C1-C2-C3-C4 -116°; C2-C3-C4-S5 -179°; C3-C4-S5-S6 -69°; C4-S5-S6-C7 -86°; S5-S6-C7-B8 -64°,0.000
2,C1-C2-C3-C4 -115°; C2-C3-C4-S5 -177°; C3-C4-S5-S6 -180°; C4-S5-S6-C7 80°; S5-S6-C7-B8 64°,0.032
3,C1-C2-C3-C4 -112°; C2-C3-C4-S5 -68°; C3-C4-S5-S6 174°; C4-S5-S6-C7 -80°; S5-S6-C7-B8 -63°,0.049